Calculated conformers (gas phase, atoms numbered as in the SMILES, hydrogens last, ±0.4 kJ/mol):

N#CCCNC(=O)[C@@H](N)Cc1ccccc1

conformer  shape                                                                                     energy above the lowest (kJ/mol)
1          C2-C3-C4-N5 59°; C3-C4-N5-C6 69°; C4-N5-C6-O7 7°; N5-C6-C8-N9 -18°; C6-C8-N9-H23 -79°     0.00
2          C2-C3-C4-N5 179°; C3-C4-N5-C6 75°; C4-N5-C6-O7 1°; N5-C6-C8-N9 9°; C6-C8-N9-H23 -153°     1.77
3          C2-C3-C4-N5 57°; C3-C4-N5-C6 70°; C4-N5-C6-O7 4°; N5-C6-C8-N9 16°; C6-C8-N9-H23 80°       2.31
4          C2-C3-C4-N5 -61°; C3-C4-N5-C6 -73°; C4-N5-C6-O7 -5°; N5-C6-C8-N9 14°; C6-C8-N9-H23 -160°  4.28

CS[C@@](O)(c1conn1)[C@@H]1C[C@@H](O)[C@H]2C[C@@]2(C(C)C)[C@@H]1[N+](=O)[O-]

conformer  shape                                                                                                                           energy above the lowest (kJ/mol)
1          C1-S2-C3-O4 62°; S2-C3-O4-H27 79°; S2-C3-C5-C6 74°; S2-C3-C10-C11 -54°; C11-C12-O13-H33 168°; hydrogen bond O4-H···N9 2.18 Å    0.00
2          C1-S2-C3-O4 64°; S2-C3-O4-H27 43°; S2-C3-C5-C6 -128°; S2-C3-C10-C11 -64°; C11-C12-O13-H33 -65°                                  1.31
3          C1-S2-C3-O4 -60°; S2-C3-O4-H27 128°; S2-C3-C5-C6 55°; S2-C3-C10-C11 -68°; C11-C12-O13-H33 167°; hydrogen bond O4-H···N9 2.06 Å  2.90
4          C1-S2-C3-O4 -66°; S2-C3-O4-H27 -41°; S2-C3-C5-C6 -127°; S2-C3-C10-C11 -60°; C11-C12-O13-H33 -69°                                6.25
5          C1-S2-C3-O4 -55°; S2-C3-O4-H27 157°; S2-C3-C5-C6 26°; S2-C3-C10-C11 55°; C11-C12-O13-H33 170°; hydrogen bond O4-H···N9 2.25 Å   7.51